**Bond dissociation enthalpy by substituent, computed (isolated molecules, 298.15 K, ±0.5 kcal/mol)**

{"substituent": "mercapto", "molecule": "O=C(CS)Nc1cccc(Cl)c1", "product": "O=C([CH]S)Nc1cccc(Cl)c1 + [H]", "bond_dissociation_enthalpy_kcal_per_mol": 90.5}
{"substituent": "ethynyl", "molecule": "C#CCC(=O)Nc1cccc(Cl)c1", "product": "C#C[CH]C(=O)Nc1cccc(Cl)c1 + [H]", "bond_dissociation_enthalpy_kcal_per_mol": 86.4}
{"substituent": "aminomethyl", "molecule": "NCCC(=O)Nc1cccc(Cl)c1", "product": "NC[CH]C(=O)Nc1cccc(Cl)c1 + [H]", "bond_dissociation_enthalpy_kcal_per_mol": 95.7}
{"substituent": "nitro", "molecule": "O=C(C[N+](=O)[O-])Nc1cccc(Cl)c1", "product": "O=C([CH][N+](=O)[O-])Nc1cccc(Cl)c1 + [H]", "bond_dissociation_enthalpy_kcal_per_mol": 95.4}
{"substituent": "methylsulfonyl", "molecule": "CS(=O)(=O)CC(=O)Nc1cccc(Cl)c1", "product": "CS(=O)(=O)[CH]C(=O)Nc1cccc(Cl)c1 + [H]", "bond_dissociation_enthalpy_kcal_per_mol": 99.5}

{"substituent": "methylthio", "molecule": "CSCOc1cccc(O)c1", "product": "CSCOc1cc[c]c(O)c1 + [H]", "bond_dissociation_enthalpy_kcal_per_mol": 114.3}
{"substituent": "amino", "molecule": "NCOc1cccc(O)c1", "product": "NCOc1cc[c]c(O)c1 + [H]", "bond_dissociation_enthalpy_kcal_per_mol": 114.4}
{"substituent": "acetyl", "molecule": "CC(=O)COc1cccc(O)c1", "product": "CC(=O)COc1cc[c]c(O)c1 + [H]", "bond_dissociation_enthalpy_kcal_per_mol": 114.4}
{"substituent": "fluoro", "molecule": "Oc1cccc(OCF)c1", "product": "Oc1[c]ccc(OCF)c1 + [H]", "bond_dissociation_enthalpy_kcal_per_mol": 114.3}
{"substituent": "carboxy", "molecule": "O=C(O)COc1cccc(O)c1", "product": "O=C(O)COc1cc[c]c(O)c1 + [H]", "bond_dissociation_enthalpy_kcal_per_mol": 114.3}